# Geometry, calculated (isolated molecules, Å, at the energy minimum)

27
C7H15N3O2
H -2.682 0.843 1.710
H -1.412 -1.219 1.470
C -0.593 -0.696 0.969
O 0.877 -2.900 1.654
C 0.783 -2.629 0.466
C 0.369 1.092 -1.614
H 0.279 2.067 0.194
H 2.490 -3.609 -0.328
H 0.993 2.569 -2.999
H -0.678 1.466 2.853
H 0.037 -1.325 -0.953
O -0.017 0.150 -2.301
C -1.911 1.435 1.209
N -0.986 2.100 2.128
H 0.124 -0.405 1.740
H -1.814 0.196 -0.541
C -1.143 0.530 0.252
C 1.399 2.066 -2.124
H 1.397 -2.991 -1.589
H 2.277 1.508 -2.439
H -1.445 2.871 2.593
C 1.451 -3.455 -0.606
H 1.685 2.809 -1.383
N 0.060 -1.574 0.026
H -2.410 2.207 0.625
N -0.097 1.321 -0.369
H 0.968 -4.429 -0.644

Structure: CC(=O)NC[C@@H](CN)NC(C)=O

27
C11H14N2
H 3.228 -2.287 -1.633
C -2.220 0.915 2.976
H 1.668 1.342 -0.380
C -1.297 1.520 0.830
H -3.201 -1.266 0.562
N 1.222 -1.647 -1.521
H 2.728 -1.762 -0.014
C 1.640 0.642 -1.213
H 3.309 -0.035 -2.431
H -0.711 2.186 0.211
C -0.711 -0.185 -1.650
C -2.842 -0.183 2.390
H 3.760 0.258 -0.754
C -1.454 1.768 2.189
N -1.821 0.174 -1.142
H -0.679 -0.332 -2.728
H 0.422 -0.550 0.128
C -1.912 0.412 0.246
H -2.338 1.109 4.032
H 0.771 -2.494 -1.201
C 2.971 -0.118 -1.401
H 1.385 1.205 -2.110
C -2.703 -0.428 1.030
H -3.445 -0.848 2.992
C 2.616 -1.570 -1.089
C 0.589 -0.458 -0.951
H -0.975 2.630 2.632

Structure: C(=N/c1ccccc1)/[C@@H]1CCCN1

27
C11H14N2
C 1.255 -0.250 2.665
C 0.453 1.021 -1.851
N 0.653 0.005 0.344
H 2.285 -0.326 2.345
H 1.220 -1.840 -3.206
N 1.453 0.047 -2.292
C -1.412 -0.084 3.436
H 1.042 -0.464 -4.292
H -1.293 -1.041 -3.871
H 1.714 -0.500 -1.480
C -1.073 0.011 2.090
C -0.679 -0.741 -3.023
H -1.737 0.974 -2.124
C 0.820 -0.831 -3.287
H -0.943 -1.361 -2.165
H -0.688 -0.321 5.443
C 0.911 -0.327 4.007
C 0.265 -0.059 1.701
C -0.826 0.737 -2.674
H -1.843 0.113 1.337
H 0.793 2.044 -2.039
C 0.155 0.919 -0.384
H -0.817 1.339 -3.583
C -0.422 -0.246 4.398
H -2.452 -0.038 3.729
H 1.685 -0.460 4.750
H -0.521 1.677 0.026

Structure: C(=N\c1ccccc1)/[C@@H]1CCCN1